Electron affinities of radicals (computed, gas phase, 298.15 K, machine-learned potential, ±0.02 eV)

radical: anion, electron affinity (eV)
- [CH2]C(=O)OC1CCCC(F)N1: [CH2-]C(=O)OC1CCCC(F)N1, 2.028
- [CH2]C(=O)c1cocc1N(C)C: [CH2-]C(=O)c1cocc1N(C)C, 2.038
- [CH2]C(=O)Nc1ccc(S)cc1: [CH2-]C(=O)Nc1ccc(S)cc1, 2.102
- [CH2]C(=O)c1cccc(NC(=O)CBr)c1: [CH2-]C(=O)c1cccc(NC(=O)CBr)c1, 2.284
- CC(=O)Nc1ccc([S])cc1: CC(=O)Nc1ccc([S-])cc1, 2.338
- CS(=O)(=O)[CH]Oc1cccc(S)c1: CS(=O)(=O)[CH-]Oc1cccc(S)c1, 2.344
- CC(=O)c1cccc(NC(=O)[CH]Br)c1: CC(=O)c1cccc(NC(=O)[CH-]Br)c1, 2.393
- [CH2]S(=O)(=O)COc1cccc(S)c1: [CH2-]S(=O)(=O)COc1cccc(S)c1, 2.670
- CC(=O)[N]c1ccc(S)cc1: CC(=O)[N-]c1ccc(S)cc1, 2.765
- CS(=O)(=O)COc1cccc([S])c1: CS(=O)(=O)COc1cccc([S-])c1, 2.826
- CC(=O)c1cccc([N]C(=O)CBr)c1: CC(=O)c1cccc([N-]C(=O)CBr)c1, 3.268